Reaction enthalpies from bond strengths (calculated, isolated molecules, 298.15 K, bond dissociation enthalpies in kJ/mol, ±2 kJ/mol):

O=C(CS)NCC1CC1 + hydrogen fluoride (F) → fluorocyclopropane (FC1CC1) + CNC(=O)CS: ΔH 64.7 kJ/mol
  broken: C-C in O=C(CS)NCC1CC1 387.2, F-H in hydrogen fluoride (F) 570.3
  formed: C-F in fluorocyclopropane (FC1CC1) 501.2, C-H in CNC(=O)CS 391.6

O=C(CS)NCCCO + hydrogen fluoride (F) → OCF + CCNC(=O)CS: ΔH 38.2 kJ/mol
  broken: C-C in O=C(CS)NCCCO 383.7, F-H in hydrogen fluoride (F) 570.3
  formed: C-F in OCF 487.8, C-H in CCNC(=O)CS 428.0